Calculated conformers (isolated molecules, atoms numbered as in the SMILES, hydrogens last, machine-learned potential, ±0.004 eV)

OC[C@@H](O)[C@H](O)CC1CCC1:

conformer: shape, energy above the lowest (eV)
1: H12-O1-C2-C3 71°; O1-C2-C3-O4 -61°; C2-C3-O4-H16 101°; C2-C3-C5-O6 -74°; C3-C5-O6-H18 56°; hydrogen bond O4-H···O6 2.13 Å; hydrogen bond O6-H···O1 2.05 Å, 0.000
2: H12-O1-C2-C3 -61°; O1-C2-C3-O4 -47°; C2-C3-O4-H16 33°; C2-C3-C5-O6 -50°; C3-C5-O6-H18 -167°; hydrogen bond O1-H···O6 1.98 Å; hydrogen bond O4-H···O1 2.14 Å, 0.013
3: H12-O1-C2-C3 170°; O1-C2-C3-O4 -72°; C2-C3-O4-H16 89°; C2-C3-C5-O6 -76°; C3-C5-O6-H18 59°; hydrogen bond O4-H···O6 2.15 Å; hydrogen bond O6-H···O1 1.95 Å, 0.047
4: H12-O1-C2-C3 -46°; O1-C2-C3-O4 56°; C2-C3-O4-H16 80°; C2-C3-C5-O6 -67°; C3-C5-O6-H18 -163°; hydrogen bond O1-H···O4 2.27 Å; hydrogen bond O4-H···O6 2.18 Å, 0.055
5: H12-O1-C2-C3 -169°; O1-C2-C3-O4 56°; C2-C3-O4-H16 -48°; C2-C3-C5-O6 -173°; C3-C5-O6-H18 44°; hydrogen bond O4-H···O1 2.20 Å; hydrogen bond O6-H···O4 2.13 Å, 0.059

OC[C@@H](O)[C@@H](O)CCc1ccccc1:

1: H15-O1-C2-C3 -54°; O1-C2-C3-O4 -51°; C2-C3-O4-H19 21°; C2-C3-C5-O6 -63°; C3-C5-O6-H21 -65°; hydrogen bond O1-H···O6 2.07 Å; hydrogen bond O4-H···O1 2.18 Å, 0.000
2: H15-O1-C2-C3 70°; O1-C2-C3-O4 -64°; C2-C3-O4-H19 103°; C2-C3-C5-O6 -75°; C3-C5-O6-H21 61°; hydrogen bond O4-H···O6 2.09 Å; hydrogen bond O6-H···O1 2.11 Å, 0.022
3: H15-O1-C2-C3 78°; O1-C2-C3-O4 55°; C2-C3-O4-H19 -39°; C2-C3-C5-O6 -63°; C3-C5-O6-H21 -46°; hydrogen bond O4-H···O1 2.21 Å; hydrogen bond O6-H···O4 2.19 Å, 0.042
4: H15-O1-C2-C3 -171°; O1-C2-C3-O4 64°; C2-C3-O4-H19 -55°; C2-C3-C5-O6 180°; C3-C5-O6-H21 45°; hydrogen bond O6-H···O4 2.20 Å, 0.050
5: H15-O1-C2-C3 -50°; O1-C2-C3-O4 63°; C2-C3-O4-H19 180°; C2-C3-C5-O6 178°; C3-C5-O6-H21 175°, 0.060

OC[C@@H](O)[C@@H](O)C[SiH3]:

1: H9-O1-C2-C3 73°; O1-C2-C3-O4 -65°; C2-C3-O4-H13 102°; C2-C3-C5-O6 -73°; C3-C5-O6-H15 60°; hydrogen bond O4-H···O6 2.12 Å; hydrogen bond O6-H···O1 2.08 Å, 0.000
2: H9-O1-C2-C3 -170°; O1-C2-C3-O4 53°; C2-C3-O4-H13 -41°; C2-C3-C5-O6 -65°; C3-C5-O6-H15 -48°; hydrogen bond O4-H···O1 2.13 Å; hydrogen bond O6-H···O4 2.19 Å, 0.026
3: H9-O1-C2-C3 77°; O1-C2-C3-O4 50°; C2-C3-O4-H13 -36°; C2-C3-C5-O6 -65°; C3-C5-O6-H15 -48°; hydrogen bond O4-H···O1 2.16 Å; hydrogen bond O6-H···O4 2.20 Å, 0.036
4: H9-O1-C2-C3 -82°; O1-C2-C3-O4 -59°; C2-C3-O4-H13 42°; C2-C3-C5-O6 47°; C3-C5-O6-H15 162°, 0.052
5: H9-O1-C2-C3 52°; O1-C2-C3-O4 -54°; C2-C3-O4-H13 179°; C2-C3-C5-O6 177°; C3-C5-O6-H15 169°, 0.072

OC[C@@H](O)[C@@H](O)Cc1ccc(Cl)cc1:

1: H15-O1-C2-C3 48°; O1-C2-C3-O4 -50°; C2-C3-O4-H19 172°; C2-C3-C5-O6 -180°; C3-C5-O6-H21 173°; hydrogen bond O1-H···O4 2.22 Å; hydrogen bond O4-H···O6 2.22 Å, 0.000
2: H15-O1-C2-C3 -56°; O1-C2-C3-O4 -50°; C2-C3-O4-H19 21°; C2-C3-C5-O6 -62°; C3-C5-O6-H21 -64°; hydrogen bond O1-H···O6 2.09 Å; hydrogen bond O4-H···O1 2.16 Å, 0.004
3: H15-O1-C2-C3 -174°; O1-C2-C3-O4 56°; C2-C3-O4-H19 -44°; C2-C3-C5-O6 57°; C3-C5-O6-H21 175°; hydrogen bond O4-H···O1 2.18 Å, 0.014
4: H15-O1-C2-C3 -44°; O1-C2-C3-O4 53°; C2-C3-O4-H19 82°; C2-C3-C5-O6 -66°; C3-C5-O6-H21 -172°; hydrogen bond O1-H···O4 2.21 Å; hydrogen bond O4-H···O6 2.18 Å, 0.018
5: H15-O1-C2-C3 175°; O1-C2-C3-O4 -177°; C2-C3-O4-H19 -157°; C2-C3-C5-O6 75°; C3-C5-O6-H21 -49°; hydrogen bond O6-H···O1 1.94 Å, 0.072

OC[C@@H](O)[C@@H](O)F:

1: H8-O1-C2-C3 -68°; O1-C2-C3-O4 -44°; C2-C3-O4-H12 30°; C2-C3-C5-O6 -165°; C3-C5-O6-H14 35°; hydrogen bond O4-H···O1 2.11 Å; hydrogen bond O6-H···O4 2.08 Å, 0.000
2: H8-O1-C2-C3 75°; O1-C2-C3-O4 -60°; C2-C3-O4-H12 95°; C2-C3-C5-O6 -66°; C3-C5-O6-H14 46°; hydrogen bond O4-H···O6 2.28 Å; hydrogen bond O6-H···O1 1.95 Å, 0.072
3: H8-O1-C2-C3 176°; O1-C2-C3-O4 -64°; C2-C3-O4-H12 70°; C2-C3-C5-O6 -66°; C3-C5-O6-H14 46°; hydrogen bond O6-H···O1 1.90 Å, 0.082
4: H8-O1-C2-C3 -67°; O1-C2-C3-O4 -45°; C2-C3-O4-H12 31°; C2-C3-C5-O6 -49°; C3-C5-O6-H14 -168°; hydrogen bond O1-H···O6 2.09 Å; hydrogen bond O4-H···O1 2.13 Å, 0.087
5: H8-O1-C2-C3 -168°; O1-C2-C3-O4 60°; C2-C3-O4-H12 -48°; C2-C3-C5-O6 -167°; C3-C5-O6-H14 39°; hydrogen bond O6-H···O4 2.08 Å, 0.119

OC[C@@H](O)[C@H](O)F:

1: H8-O1-C2-C3 -55°; O1-C2-C3-O4 63°; C2-C3-O4-H12 -166°; C2-C3-C5-O6 -66°; C3-C5-O6-H14 -39°; hydrogen bond O6-H···O4 2.22 Å, 0.000
2: H8-O1-C2-C3 -69°; O1-C2-C3-O4 -45°; C2-C3-O4-H12 31°; C2-C3-C5-O6 65°; C3-C5-O6-H14 171°; hydrogen bond O4-H···O1 2.13 Å, 0.034
3: H8-O1-C2-C3 -167°; O1-C2-C3-O4 56°; C2-C3-O4-H12 -43°; C2-C3-C5-O6 -75°; C3-C5-O6-H14 -40°; hydrogen bond O4-H···O1 2.18 Å; hydrogen bond O6-H···O4 2.09 Å, 0.046
4: H8-O1-C2-C3 176°; O1-C2-C3-O4 179°; C2-C3-O4-H12 -170°; C2-C3-C5-O6 -66°; C3-C5-O6-H14 -39°; hydrogen bond O6-H···O4 2.22 Å, 0.049
5: H8-O1-C2-C3 -163°; O1-C2-C3-O4 77°; C2-C3-O4-H12 -165°; C2-C3-C5-O6 -67°; C3-C5-O6-H14 -40°; hydrogen bond O6-H···O4 2.20 Å, 0.108